# Computed conformers (gas phase, atoms numbered as in the SMILES, hydrogens last, from a machine-learned potential, ±0.004 eV)

## CC(=O)O/C=C\C=N

conformer,shape,energy above the lowest (eV)
1,C1-C2-O4-C5 180°; C2-O4-C5-C6 -180°; C5-C6-C7-N8 180°,0.000
2,C1-C2-O4-C5 -180°; C2-O4-C5-C6 180°; C5-C6-C7-N8 -180°,0.035
3,C1-C2-O4-C5 179°; C2-O4-C5-C6 177°; C5-C6-C7-N8 0°,0.110
4,C1-C2-O4-C5 -179°; C2-O4-C5-C6 -177°; C5-C6-C7-N8 -2°,0.169
5,C1-C2-O4-C5 -2°; C2-O4-C5-C6 165°; C5-C6-C7-N8 180°,0.277

## CC(=O)O/C=C/C=N/C(F)(F)F

conformer,shape,energy above the lowest (eV)
1,C1-C2-O4-C5 -180°; C2-O4-C5-C6 180°; C5-C6-C7-N8 180°; C7-N8-C9-F10 179°,0.000
2,C1-C2-O4-C5 -179°; C2-O4-C5-C6 -179°; C5-C6-C7-N8 2°; C7-N8-C9-F10 -58°,0.117
3,C1-C2-O4-C5 -180°; C2-O4-C5-C6 5°; C5-C6-C7-N8 -179°; C7-N8-C9-F10 -60°,0.150
4,C1-C2-O4-C5 180°; C2-O4-C5-C6 1°; C5-C6-C7-N8 0°; C7-N8-C9-F10 60°,0.225

## CC(=O)O/C=C/C=N\C(F)(F)F

conformer,shape,energy above the lowest (eV)
1,C1-C2-O4-C5 180°; C2-O4-C5-C6 180°; C5-C6-C7-N8 -179°; C7-N8-C9-F10 61°,0.000
2,C1-C2-O4-C5 180°; C2-O4-C5-C6 -1°; C5-C6-C7-N8 -180°; C7-N8-C9-F10 61°,0.150
3,C1-C2-O4-C5 -178°; C2-O4-C5-C6 -175°; C5-C6-C7-N8 30°; C7-N8-C9-F10 -76°,0.260

## CC(=O)O/C=C/C=N\C1CCC1

conformer,shape,energy above the lowest (eV)
1,C1-C2-O4-C5 -180°; C2-O4-C5-C6 179°; C5-C6-C7-N8 180°; C7-N8-C9-C10 177°,0.000
2,C1-C2-O4-C5 -180°; C2-O4-C5-C6 179°; C5-C6-C7-N8 179°; C7-N8-C9-C10 177°,0.054
3,C1-C2-O4-C5 -180°; C2-O4-C5-C6 180°; C5-C6-C7-N8 36°; C7-N8-C9-C10 -103°,0.118
4,C1-C2-O4-C5 179°; C2-O4-C5-C6 0°; C5-C6-C7-N8 -180°; C7-N8-C9-C10 -178°,0.123
5,C1-C2-O4-C5 -180°; C2-O4-C5-C6 0°; C5-C6-C7-N8 180°; C7-N8-C9-C10 86°,0.181

## CC(=O)O/C=C\C=N\C1CCC1

conformer,shape,energy above the lowest (eV)
1,C1-C2-O4-C5 180°; C2-O4-C5-C6 179°; C5-C6-C7-N8 -180°; C7-N8-C9-C10 -129°,0.000
2,C1-C2-O4-C5 178°; C2-O4-C5-C6 176°; C5-C6-C7-N8 -180°; C7-N8-C9-C10 -132°,0.032
3,C1-C2-O4-C5 -180°; C2-O4-C5-C6 -180°; C5-C6-C7-N8 -180°; C7-N8-C9-C10 53°,0.128

## CC(=O)O/C=C/C=N/CC(=O)O

conformer,shape,energy above the lowest (eV)
1,C1-C2-O4-C5 -179°; C2-O4-C5-C6 179°; C5-C6-C7-N8 180°; C7-N8-C9-C10 141°; N8-C9-C10-O11 -168°; hydrogen bond O12-H···N8 1.95 Å,0.000
2,C1-C2-O4-C5 180°; C2-O4-C5-C6 179°; C5-C6-C7-N8 180°; C7-N8-C9-C10 103°; N8-C9-C10-O11 -26°,0.073
3,C1-C2-O4-C5 -180°; C2-O4-C5-C6 -180°; C5-C6-C7-N8 -180°; C7-N8-C9-C10 -116°; N8-C9-C10-O11 -139°,0.086
4,C1-C2-O4-C5 -180°; C2-O4-C5-C6 179°; C5-C6-C7-N8 -14°; C7-N8-C9-C10 139°; N8-C9-C10-O11 -168°; hydrogen bond O12-H···N8 1.97 Å,0.123